**Bond dissociation enthalpy by substituent, calculated (gas phase, 298.15 K, ±0.6 kcal/mol)**

substituent: molecule, product, bond dissociation enthalpy (kcal/mol)
cyclopropyl: O=C(OCCO)c1cccc(C2CC2)c1, O=C(O[CH]CO)c1cccc(C2CC2)c1 + [H], 98.8
methylthio: CSc1cccc(C(=O)OCCO)c1, CSc1cccc(C(=O)O[CH]CO)c1 + [H], 98.8
acetamido: CC(=O)Nc1cccc(C(=O)OCCO)c1, CC(=O)Nc1cccc(C(=O)O[CH]CO)c1 + [H], 98.9
hydroxymethyl: O=C(OCCO)c1cccc(CO)c1, O=C(O[CH]CO)c1cccc(CO)c1 + [H], 98.9
acetoxy: CC(=O)Oc1cccc(C(=O)OCCO)c1, CC(=O)Oc1cccc(C(=O)O[CH]CO)c1 + [H], 99.0
mercapto: O=C(OCCO)c1cccc(S)c1, O=C(O[CH]CO)c1cccc(S)c1 + [H], 99.0
methoxycarbonyl: COC(=O)c1cccc(C(=O)OCCO)c1, COC(=O)c1cccc(C(=O)O[CH]CO)c1 + [H], 99.0
formyl: O=Cc1cccc(C(=O)OCCO)c1, O=Cc1cccc(C(=O)O[CH]CO)c1 + [H], 99.1
hydroxy: O=C(OCCO)c1cccc(O)c1, O=C(O[CH]CO)c1cccc(O)c1 + [H], 99.1
methyl: Cc1cccc(C(=O)OCCO)c1, Cc1cccc(C(=O)O[CH]CO)c1 + [H], 99.1
vinyl: C=Cc1cccc(C(=O)OCCO)c1, C=Cc1cccc(C(=O)O[CH]CO)c1 + [H], 99.1
dimethylamino: CN(C)c1cccc(C(=O)OCCO)c1, CN(C)c1cccc(C(=O)O[CH]CO)c1 + [H], 99.1
amino: Nc1cccc(C(=O)OCCO)c1, Nc1cccc(C(=O)O[CH]CO)c1 + [H], 99.1
H: O=C(OCCO)c1ccccc1, O=C(O[CH]CO)c1ccccc1 + [H], 99.2
ethyl: CCc1cccc(C(=O)OCCO)c1, CCc1cccc(C(=O)O[CH]CO)c1 + [H], 99.2
fluoro: O=C(OCCO)c1cccc(F)c1, O=C(O[CH]CO)c1cccc(F)c1 + [H], 99.2
chloro: O=C(OCCO)c1cccc(Cl)c1, O=C(O[CH]CO)c1cccc(Cl)c1 + [H], 99.2
trifluoromethyl: O=C(OCCO)c1cccc(C(F)(F)F)c1, O=C(O[CH]CO)c1cccc(C(F)(F)F)c1 + [H], 99.2
tert-butyl: CC(C)(C)c1cccc(C(=O)OCCO)c1, CC(C)(C)c1cccc(C(=O)O[CH]CO)c1 + [H], 99.2
isopropyl: CC(C)c1cccc(C(=O)OCCO)c1, CC(C)c1cccc(C(=O)O[CH]CO)c1 + [H], 99.2
methylsulfonyl: CS(=O)(=O)c1cccc(C(=O)OCCO)c1, CS(=O)(=O)c1cccc(C(=O)O[CH]CO)c1 + [H], 99.3
cyano: N#Cc1cccc(C(=O)OCCO)c1, N#Cc1cccc(C(=O)O[CH]CO)c1 + [H], 99.3
carboxy: O=C(O)c1cccc(C(=O)OCCO)c1, O=C(O)c1cccc(C(=O)O[CH]CO)c1 + [H], 99.3
bromo: O=C(OCCO)c1cccc(Br)c1, O=C(O[CH]CO)c1cccc(Br)c1 + [H], 99.4
carbamoyl: NC(=O)c1cccc(C(=O)OCCO)c1, NC(=O)c1cccc(C(=O)O[CH]CO)c1 + [H], 99.5
aminomethyl: NCc1cccc(C(=O)OCCO)c1, NCc1cccc(C(=O)O[CH]CO)c1 + [H], 99.6
methoxy: COc1cccc(C(=O)OCCO)c1, COc1cccc(C(=O)O[CH]CO)c1 + [H], 99.7
phenyl: O=C(OCCO)c1cccc(-c2ccccc2)c1, O=C(O[CH]CO)c1cccc(-c2ccccc2)c1 + [H], 99.7
nitro: O=C(OCCO)c1cccc([N+](=O)[O-])c1, O=C(O[CH]CO)c1cccc([N+](=O)[O-])c1 + [H], 99.8
ethynyl: C#Cc1cccc(C(=O)OCCO)c1, C#Cc1cccc(C(=O)O[CH]CO)c1 + [H], 99.9
acetyl: CC(=O)c1cccc(C(=O)OCCO)c1, CC(=O)c1cccc(C(=O)O[CH]CO)c1 + [H], 100.1

methylthio: CSCC(=O)N(C)CCc1ccccc1, C[N]C(=O)CSC + [CH2]Cc1ccccc1, 91.4
acetoxy: CC(=O)OCC(=O)N(C)CCc1ccccc1, C[N]C(=O)COC(C)=O + [CH2]Cc1ccccc1, 91.5
H: CC(=O)N(C)CCc1ccccc1, C[N]C(C)=O + [CH2]Cc1ccccc1, 91.7
tert-butyl: CN(CCc1ccccc1)C(=O)CC(C)(C)C, C[N]C(=O)CC(C)(C)C + [CH2]Cc1ccccc1, 91.8
methyl: CCC(=O)N(C)CCc1ccccc1, CCC(=O)[N]C + [CH2]Cc1ccccc1, 91.8
ethyl: CCCC(=O)N(C)CCc1ccccc1, CCCC(=O)[N]C + [CH2]Cc1ccccc1, 92.0
amino: CN(CCc1ccccc1)C(=O)CN, C[N]C(=O)CN + [CH2]Cc1ccccc1, 92.1
isopropyl: CC(C)CC(=O)N(C)CCc1ccccc1, C[N]C(=O)CC(C)C + [CH2]Cc1ccccc1, 92.1
mercapto: CN(CCc1ccccc1)C(=O)CS, C[N]C(=O)CS + [CH2]Cc1ccccc1, 92.1
methoxy: COCC(=O)N(C)CCc1ccccc1, C[N]C(=O)COC + [CH2]Cc1ccccc1, 92.2
cyclopropyl: CN(CCc1ccccc1)C(=O)CC1CC1, C[N]C(=O)CC1CC1 + [CH2]Cc1ccccc1, 92.2
chloro: CN(CCc1ccccc1)C(=O)CCl, C[N]C(=O)CCl + [CH2]Cc1ccccc1, 92.4
ethynyl: C#CCC(=O)N(C)CCc1ccccc1, C#CCC(=O)[N]C + [CH2]Cc1ccccc1, 92.5
dimethylamino: CN(C)CC(=O)N(C)CCc1ccccc1, C[N]C(=O)CN(C)C + [CH2]Cc1ccccc1, 92.6
trifluoromethyl: CN(CCc1ccccc1)C(=O)CC(F)(F)F, C[N]C(=O)CC(F)(F)F + [CH2]Cc1ccccc1, 92.6
bromo: CN(CCc1ccccc1)C(=O)CBr, C[N]C(=O)CBr + [CH2]Cc1ccccc1, 92.9
vinyl: C=CCC(=O)N(C)CCc1ccccc1, C=CCC(=O)[N]C + [CH2]Cc1ccccc1, 92.9
fluoro: CN(CCc1ccccc1)C(=O)CF, C[N]C(=O)CF + [CH2]Cc1ccccc1, 93.0
aminomethyl: CN(CCc1ccccc1)C(=O)CCN, C[N]C(=O)CCN + [CH2]Cc1ccccc1, 93.0
methoxycarbonyl: COC(=O)CC(=O)N(C)CCc1ccccc1, C[N]C(=O)CC(=O)OC + [CH2]Cc1ccccc1, 93.3
cyano: CN(CCc1ccccc1)C(=O)CC#N, C[N]C(=O)CC#N + [CH2]Cc1ccccc1, 93.5
hydroxymethyl: CN(CCc1ccccc1)C(=O)CCO, C[N]C(=O)CCO + [CH2]Cc1ccccc1, 93.5
acetamido: CC(=O)NCC(=O)N(C)CCc1ccccc1, C[N]C(=O)CNC(C)=O + [CH2]Cc1ccccc1, 93.6
carbamoyl: CN(CCc1ccccc1)C(=O)CC(N)=O, C[N]C(=O)CC(N)=O + [CH2]Cc1ccccc1, 93.6
formyl: CN(CCc1ccccc1)C(=O)CC=O, C[N]C(=O)CC=O + [CH2]Cc1ccccc1, 93.6
hydroxy: CN(CCc1ccccc1)C(=O)CO, C[N]C(=O)CO + [CH2]Cc1ccccc1, 93.7
nitro: CN(CCc1ccccc1)C(=O)C[N+](=O)[O-], C[N]C(=O)C[N+](=O)[O-] + [CH2]Cc1ccccc1, 93.7
acetyl: CC(=O)CC(=O)N(C)CCc1ccccc1, C[N]C(=O)CC(C)=O + [CH2]Cc1ccccc1, 93.8
methylsulfonyl: CN(CCc1ccccc1)C(=O)CS(C)(=O)=O, C[N]C(=O)CS(C)(=O)=O + [CH2]Cc1ccccc1, 94.0
carboxy: CN(CCc1ccccc1)C(=O)CC(=O)O, C[N]C(=O)CC(=O)O + [CH2]Cc1ccccc1, 94.6

dimethylamino: CSc1cccc(C(=O)CN(C)C)c1, CSc1[c]c(C(=O)CN(C)C)ccc1 + [H], 110.4
cyano: CSc1cccc(C(=O)CC#N)c1, CSc1[c]c(C(=O)CC#N)ccc1 + [H], 110.8
methoxycarbonyl: COC(=O)CC(=O)c1cccc(SC)c1, COC(=O)CC(=O)c1[c]c(SC)ccc1 + [H], 110.8
methylthio: CSCC(=O)c1cccc(SC)c1, CSCC(=O)c1[c]c(SC)ccc1 + [H], 110.9
phenyl: CSc1cccc(C(=O)Cc2ccccc2)c1, CSc1[c]c(C(=O)Cc2ccccc2)ccc1 + [H], 111.0
mercapto: CSc1cccc(C(=O)CS)c1, CSc1[c]c(C(=O)CS)ccc1 + [H], 111.1
tert-butyl: CSc1cccc(C(=O)CC(C)(C)C)c1, CSc1[c]c(C(=O)CC(C)(C)C)ccc1 + [H], 111.1
nitro: CSc1cccc(C(=O)C[N+](=O)[O-])c1, CSc1[c]c(C(=O)C[N+](=O)[O-])ccc1 + [H], 111.2
benzyl: CSc1cccc(C(=O)CCc2ccccc2)c1, CSc1[c]c(C(=O)CCc2ccccc2)ccc1 + [H], 111.2
bromo: CSc1cccc(C(=O)CBr)c1, CSc1[c]c(C(=O)CBr)ccc1 + [H], 111.4
ethynyl: C#CCC(=O)c1cccc(SC)c1, C#CCC(=O)c1[c]c(SC)ccc1 + [H], 111.4
methylsulfonyl: CSc1cccc(C(=O)CS(C)(=O)=O)c1, CSc1[c]c(C(=O)CS(C)(=O)=O)ccc1 + [H], 111.5
amino: CSc1cccc(C(=O)CN)c1, CSc1[c]c(C(=O)CN)ccc1 + [H], 111.5
chloro: CSc1cccc(C(=O)CCl)c1, CSc1[c]c(C(=O)CCl)ccc1 + [H], 111.6
carboxy: CSc1cccc(C(=O)CC(=O)O)c1, CSc1[c]c(C(=O)CC(=O)O)ccc1 + [H], 111.6
methoxy: COCC(=O)c1cccc(SC)c1, COCC(=O)c1[c]c(SC)ccc1 + [H], 111.6
formyl: CSc1cccc(C(=O)CC=O)c1, CSc1[c]c(C(=O)CC=O)ccc1 + [H], 111.6
methyl: CCC(=O)c1cccc(SC)c1, CCC(=O)c1[c]c(SC)ccc1 + [H], 111.7
cyclopropyl: CSc1cccc(C(=O)CC2CC2)c1, CSc1[c]c(C(=O)CC2CC2)ccc1 + [H], 111.7
vinyl: C=CCC(=O)c1cccc(SC)c1, C=CCC(=O)c1[c]c(SC)ccc1 + [H], 111.7
isopropyl: CSc1cccc(C(=O)CC(C)C)c1, CSc1[c]c(C(=O)CC(C)C)ccc1 + [H], 111.7
trifluoromethyl: CSc1cccc(C(=O)CC(F)(F)F)c1, CSc1[c]c(C(=O)CC(F)(F)F)ccc1 + [H], 111.7
ethyl: CCCC(=O)c1cccc(SC)c1, CCCC(=O)c1[c]c(SC)ccc1 + [H], 111.8
acetyl: CSc1cccc(C(=O)CC(C)=O)c1, CSc1[c]c(C(=O)CC(C)=O)ccc1 + [H], 111.9
H: CSc1cccc(C(C)=O)c1, CSc1[c]c(C(C)=O)ccc1 + [H], 111.9
fluoro: CSc1cccc(C(=O)CF)c1, CSc1[c]c(C(=O)CF)ccc1 + [H], 112.0
hydroxy: CSc1cccc(C(=O)CO)c1, CSc1[c]c(C(=O)CO)ccc1 + [H], 112.0
carbamoyl: CSc1cccc(C(=O)CC(N)=O)c1, CSc1[c]c(C(=O)CC(N)=O)ccc1 + [H], 112.0
acetoxy: CSc1cccc(C(=O)COC(C)=O)c1, CSc1[c]c(C(=O)COC(C)=O)ccc1 + [H], 112.8
aminomethyl: CSc1cccc(C(=O)CCN)c1, CSc1[c]c(C(=O)CCN)ccc1 + [H], 112.9
hydroxymethyl: CSc1cccc(C(=O)CCO)c1, CSc1[c]c(C(=O)CCO)ccc1 + [H], 113.0
acetamido: CSc1cccc(C(=O)CNC(C)=O)c1, CSc1[c]c(C(=O)CNC(C)=O)ccc1 + [H], 113.4